Bond lengths and angles (computed, gas phase, atoms numbered as in the SMILES, hydrogens last)

C=C[C@]1(NC(=O)N[C@H]2CCCN2)[C@H](NN)CCC[C@@H]1N(C)C:

bond	length (Å)
C1=C2	1.332
C2-C3	1.512
C3-N4	1.463
N4-C5	1.399
C5=O6	1.228
C5-N7	1.346
N7-C8	1.460
C8-C9	1.523
C9-C10	1.535
C10-C11	1.544
C11-N12	1.473
C3-C13	1.557
C13-N14	1.470
N14-N15	1.426
C13-C16	1.532
C16-C17	1.520
C17-C18	1.520
C18-C19	1.524
C19-N20	1.464
N20-C21	1.454
N20-C22	1.456
C19-C3	1.573
N12-C8	1.445

angle	value (degrees)
C1-C2-C3	125.8
C2-C3-N4	114.2
C2-C3-C13	110.1
C2-C3-C19	112.1
N4-C3-C13	112.4
N4-C3-C19	102.0
C13-C3-C19	105.4
C3-N4-C5	131.2
N4-C5-O6	118.9
N4-C5-N7	118.2
O6-C5-N7	122.9
C5-N7-C8	120.7
N7-C8-C9	111.7
N7-C8-N12	111.4

C=C[C@]1(NC(=O)N[C@@H]2CCCN2)[C@@H](NN)CCC[C@@H]1N(C)C:

bond	length (Å)
C1=C2	1.333
C2-C3	1.513
C3-N4	1.457
N4-C5	1.376
C5=O6	1.224
C5-N7	1.373
N7-C8	1.451
C8-C9	1.526
C9-C10	1.523
C10-C11	1.531
C11-N12	1.476
C3-C13	1.557
C13-N14	1.460
N14-N15	1.432
C13-C16	1.528
C16-C17	1.522
C17-C18	1.524
C18-C19	1.526
C19-N20	1.467
N20-C21	1.454
N20-C22	1.456
C19-C3	1.563
N12-C8	1.461

angle	value (degrees)
C1-C2-C3	125.5
C2-C3-N4	112.4
C2-C3-C13	108.7
C2-C3-C19	112.7
N4-C3-C13	112.1
N4-C3-C19	103.7
C13-C3-C19	107.2
C3-N4-C5	130.6
N4-C5-O6	120.7
N4-C5-N7	117.1
O6-C5-N7	122.1
C5-N7-C8	118.4
N7-C8-C9	115.7
N7-C8-N12	108.1

N#CC/C=N/C(=O)CC(=O)O:

bond	length (Å)
N1#C2	1.155
C2-C3	1.460
C3-C4	1.500
C4=N5	1.265
N5-C6	1.408
C6=O7	1.204
C6-C8	1.510
C8-C9	1.506
C9=O10	1.204
C9-O11	1.342

angle	value (degrees)
N1-C2-C3	178.5
C2-C3-C4	113.6
C3-C4-N5	121.9
C4-N5-C6	117.8
N5-C6-O7	123.1
N5-C6-C8	113.3
O7-C6-C8	123.5
C6-C8-C9	110.7
C8-C9-O10	125.3
C8-C9-O11	111.4
O10-C9-O11	123.3

N#CC/C=N\C(=O)CC(=O)O:

bond	length (Å)
N1#C2	1.156
C2-C3	1.461
C3-C4	1.512
C4=N5	1.268
N5-C6	1.405
C6=O7	1.207
C6-C8	1.511
C8-C9	1.505
C9=O10	1.204
C9-O11	1.340

angle	value (degrees)
N1-C2-C3	178.2
C2-C3-C4	111.0
C3-C4-N5	125.8
C4-N5-C6	121.0
N5-C6-O7	123.0
N5-C6-C8	113.6
O7-C6-C8	123.2
C6-C8-C9	110.6
C8-C9-O10	125.0
C8-C9-O11	111.7
O10-C9-O11	123.3

CCOC(=S)COc1ccccc1:

bond	length (Å)
C1-C2	1.506
C2-O3	1.441
O3-C4	1.317
C4=S5	1.631
C4-C6	1.519
C6-O7	1.406
O7-C8	1.366
C8:C9	1.395
C9:C10	1.385
C10:C11	1.394
C11:C12	1.386
C12:C13	1.395
C13:C8	1.391

angle	value (degrees)
C1-C2-O3	106.8
C2-O3-C4	118.3
O3-C4-S5	127.0
O3-C4-C6	111.1
S5-C4-C6	121.8
C4-C6-O7	114.5
C6-O7-C8	117.1
O7-C8-C9	115.4
O7-C8-C13	124.4
C9-C8-C13	120.3
C8-C9-C10	119.9
C9-C10-C11	120.5
C10-C11-C12	119.2
C11-C12-C13	121.0

O=C(OCCO[C@H]1CC[C@H]2CCS[C@H]2C1)c1nnsn1:

bond	length (Å)
O1=C2	1.202
C2-O3	1.329
O3-C4	1.440
C4-C5	1.506
C5-O6	1.408
O6-C7	1.419
C7-C8	1.514
C8-C9	1.525
C9-C10	1.529
C10-C11	1.526
C11-C12	1.525
C12-S13	1.830
S13-C14	1.825
C14-C15	1.529
C2-C16	1.496
C16:N17	1.369
N17:N18	1.290
N18:S19	1.662
S19:N20	1.611
C15-C7	1.523
N20:C16	1.319
C14-C10	1.532

angle	value (degrees)
O1-C2-O3	126.1
O1-C2-C16	122.8
O3-C2-C16	111.1
C2-O3-C4	115.0
O3-C4-C5	112.0
C4-C5-O6	108.2
C5-O6-C7	113.9
O6-C7-C8	107.2
O6-C7-C15	112.2
C8-C7-C15	110.0
C7-C8-C9	110.4
C8-C9-C10	113.3
C9-C10-C11	115.3
C9-C10-C14	112.4